# Tautomers, calculated (isolated molecules, 298.15 K, ±0.014 to 0.04 eV)

tautomer A	tautomer B	ΔH (A to B) (eV)	ΔG (A to B) (eV)	B at equilibrium (%)
C#CCNC(=O)c1cccc([N+](=O)[O-])c1	C#CCN=C(O)c1cccc([N+](=O)[O-])c1	0.516	0.552	<1
COC(=O)CN(C=O)CCCl	COC(O)=CN(C=O)CCCl	0.875	0.917	<1
O=C1CCC(C2CC2)CC1	OC1=CCC(C2CC2)CC1	0.411	0.416	<1
COC(=O)c1cc(NC(C)=O)nc(Cl)n1	COC(=O)c1cc(N=C(C)O)nc(Cl)n1	0.283	0.320	<1
COC(=O)c1cc(NC(C)=O)nc(Cl)n1	COC(=O)c1cc(=NC(C)=O)[nH]c(Cl)n1	0.404	0.431	<1
COC(=O)c1cc(NC(C)=O)nc(Cl)n1	C=C(O)N=c1cc(C(=O)OC)[nH]c(Cl)n1	1.326	1.365	<1
COC(=O)c1cc(NC(C)=O)nc(Cl)n1	C=C(O)N=c1cc(C(=O)OC)nc(Cl)[nH]1	1.383	1.424	<1
O=C(Cc1ccccc1)C(O)Cc1ccccc1	OC(Cc1ccccc1)=C(O)Cc1ccccc1	0.469	0.443	<1
O=C(Cc1ccccc1)C(O)Cc1ccccc1	OC(=Cc1ccccc1)C(O)Cc1ccccc1	0.368	0.353	<1
CNC(C1Cc2[nH]ncc2SC(C#N)C1)S(C)(=O)=O	CNC(C1Cc2n[nH]cc2SC(C#N)C1)S(C)(=O)=O	-0.032	-0.055	89
NC(C(=O)O)C(=O)NCC=O	N=C(C(=O)NCC=O)C(O)O	1.038	1.018	<1
NC(C(=O)O)C(=O)NCC=O	NC(C(=O)O)=C(O)NCC=O	0.532	0.543	<1
NC(C(=O)O)C(=O)NCC=O	NC(C(O)=NC=CO)=C(O)O	1.146	1.170	<1
NC(C(=O)O)C(=O)NCC=O	NC(C(=O)O)C(O)=NCC=O	0.567	0.589	<1
CC(CF)CC=O	CC(C=CO)CF	0.340	0.359	<1
NC(=O)CC#CCC1CC1	NC(O)=CC#CCC1CC1	0.712	0.715	<1
NC(=O)CC#CCC1CC1	N=C(O)CC#CCC1CC1	0.521	0.528	<1
Cc1ncc(NC(=O)NCc2cnsn2)cc1C#N	Cc1ncc(N=C(O)NCc2cnsn2)cc1C#N	0.545	0.552	<1
Cc1ncc(NC(=O)NCc2cnsn2)cc1C#N	C=C1NC=C(N=C(O)NCc2cnsn2)C=C1C#N	1.569	1.601	<1
Cc1ncc(NC(=O)NCc2cnsn2)cc1C#N	C=C1NC=C(NC(O)=NCc2cnsn2)C=C1C#N	1.608	1.657	<1
Cc1ncc(NC(=O)NCc2cnsn2)cc1C#N	Cc1ncc(NC(O)=NCc2cnsn2)cc1C#N	0.548	0.578	<1
CSC1CCN(C(C)C)C(=O)C1	CSC1C=C(O)N(C(C)C)CC1	0.946	0.952	<1